# Bond dissociation enthalpies, computed (gas phase, 298.15 K, machine-learned potential, ±1.9 kJ/mol)

## C=CN(C)CC(F)F

bond	radicals formed	bond dissociation enthalpy (kJ/mol)
C-N	vinyl radical, [CH]=C + C[N]CC(F)F	399.7
C-N	C=C[N]CC(F)F + methyl radical, [CH3]	287.9
C-N	C=C[N]C + [CH2]C(F)F	297.4
C-C	[CH2]N(C)C=C + F[CH]F	355.7
C-F	C=CN(C)C[CH]F + fluorine atom, [F]	505.7
C-H	[CH]=CN(C)CC(F)F + hydrogen atom, [H]	472.4
C-H	C=[C]N(C)CC(F)F + hydrogen atom, [H]	447.9
C-H	[CH2]N(C=C)CC(F)F + hydrogen atom, [H]	386.4
C-H	C=CN(C)[CH]C(F)F + hydrogen atom, [H]	382.5
C-H	C=CN(C)C[C](F)F + hydrogen atom, [H]	424.2

## C=CN(C)CC1CO1

bond	radicals formed	bond dissociation enthalpy (kJ/mol)
C-N	vinyl radical, [CH]=C + C[N]CC1CO1	402.6
C-N	C=C[N]CC1CO1 + methyl radical, [CH3]	292.1
C-N	C=C[N]C + [CH2]C1CO1	283.3
C-C	[CH2]N(C)C=C + [CH]1CO1	362.0
C-H	[CH]=CN(C)CC1CO1 + hydrogen atom, [H]	472.4
C-H	C=[C]N(C)CC1CO1 + hydrogen atom, [H]	447.0
C-H	[CH2]N(C=C)CC1CO1 + hydrogen atom, [H]	384.8
C-H	C=CN(C)[CH]C1CO1 + hydrogen atom, [H]	382.4
C-H	C=CN(C)C[C]1CO1 + hydrogen atom, [H]	430.1
C-H	C=CN(C)CC1[CH]O1 + hydrogen atom, [H]	433.3